Calculated forces (±0.009 eV/Å), one bond to hydrogen stretched or pressed. Atoms in the order of the SMILES, hydrogens last

molecule	bond	relaxed length (Å)	length (Å)	force on H, away from its neighbour (eV/Å)	energy above the relaxed shape (eV)
O=C(O)C(=O)C(=O)c1ccc([N+](=O)[O-])cc1	O3–H17	0.970	0.893	4.894	0.172
NCCC(=O)C[C@H](O)CO	N1–H11	1.013	1.114	-3.186	0.179
C#CCc1ccc(-c2ccc(N)cc2)cc1	C9–H22	1.082	1.406	-4.747	1.040
CP(C)(=O)c1cccc(C(F)(F)F)c1	C3–H19	1.089	1.197	-2.679	0.161
CS(=O)(=O)[C@H]1CC[C@@H]1CCl	C9–H20	1.086	1.001	3.733	0.148
C=C(C)[C@H]1CN1c1ccc(N)cc1	C5–H21	1.084	1.300	-4.045	0.538
COCC/C(=N/O)SC	C1–H12	1.094	0.962	6.180	0.355